Bond dissociation enthalpies of OC(Cl)C(F)F (calculated, isolated molecules, 298.15 K, machine-learned potential, ±0.018 eV):

{"bond": "C-F", "radicals_formed": "OC(Cl)[CH]F + [F] (fluorine atom)", "bond_dissociation_enthalpy_ev": 5.164}
{"bond": "O-H", "radicals_formed": "[O]C(Cl)C(F)F + [H] (hydrogen atom)", "bond_dissociation_enthalpy_ev": 4.732}
{"bond": "C-H", "radicals_formed": "OC(Cl)[C](F)F + [H] (hydrogen atom)", "bond_dissociation_enthalpy_ev": 4.427}
{"bond": "C-H", "radicals_formed": "O[C](Cl)C(F)F + [H] (hydrogen atom)", "bond_dissociation_enthalpy_ev": 4.227}
{"bond": "C-O", "radicals_formed": "[OH] (hydroxyl radical) + FC(F)[CH]Cl", "bond_dissociation_enthalpy_ev": 4.165}
{"bond": "C-C", "radicals_formed": "O[CH]Cl + F[CH]F", "bond_dissociation_enthalpy_ev": 3.871}
{"bond": "C-Cl", "radicals_formed": "O[CH]C(F)F + [Cl] (chlorine atom)", "bond_dissociation_enthalpy_ev": 3.550}